Effects of one substituent (calculated, isolated molecules, 298.15 K, ±2 kJ/mol)

**Bond dissociation enthalpy**

substituent,molecule,product,bond dissociation enthalpy (kJ/mol)
benzyl,O=Cc1cccc(CCCc2ccccc2)c1,O=Cc1cc[c]c(CCCc2ccccc2)c1 + [H],470.4
methoxycarbonyl,COC(=O)CCc1cccc(C=O)c1,COC(=O)CCc1[c]ccc(C=O)c1 + [H],470.8
isopropyl,CC(C)CCc1cccc(C=O)c1,CC(C)CCc1[c]ccc(C=O)c1 + [H],470.9
phenyl,O=Cc1cccc(CCc2ccccc2)c1,O=Cc1cc[c]c(CCc2ccccc2)c1 + [H],471.0
acetoxy,CC(=O)OCCc1cccc(C=O)c1,CC(=O)OCCc1[c]ccc(C=O)c1 + [H],471.0
vinyl,C=CCCc1cccc(C=O)c1,C=CCCc1[c]ccc(C=O)c1 + [H],471.0
cyclopropyl,O=Cc1cccc(CCC2CC2)c1,O=Cc1cc[c]c(CCC2CC2)c1 + [H],471.2
dimethylamino,CN(C)CCc1cccc(C=O)c1,CN(C)CCc1[c]ccc(C=O)c1 + [H],471.3
methoxy,COCCc1cccc(C=O)c1,COCCc1[c]ccc(C=O)c1 + [H],471.3
methylthio,CSCCc1cccc(C=O)c1,CSCCc1[c]ccc(C=O)c1 + [H],471.5
mercapto,O=Cc1cccc(CCS)c1,O=Cc1cc[c]c(CCS)c1 + [H],471.7
bromo,O=Cc1cccc(CCBr)c1,O=Cc1cc[c]c(CCBr)c1 + [H],471.8

substituent,molecule,product,bond dissociation enthalpy (kJ/mol)
carbamoyl,NC(=O)c1ccc2ccc(C=O)cc2n1,NC(=O)c1ccc2c[c]c(C=O)cc2n1 + [H],480.5
acetyl,CC(=O)c1ccc2ccc(C=O)cc2n1,CC(=O)c1ccc2c[c]c(C=O)cc2n1 + [H],480.8
aminomethyl,NCc1ccc2ccc(C=O)cc2n1,NCc1ccc2c[c]c(C=O)cc2n1 + [H],480.8
dimethylamino,CN(C)c1ccc2ccc(C=O)cc2n1,CN(C)c1ccc2c[c]c(C=O)cc2n1 + [H],481.0
hydroxymethyl,O=Cc1ccc2ccc(CO)nc2c1,O=Cc1[c]cc2ccc(CO)nc2c1 + [H],481.3
amino,Nc1ccc2ccc(C=O)cc2n1,Nc1ccc2c[c]c(C=O)cc2n1 + [H],481.3
mercapto,O=Cc1ccc2ccc(S)nc2c1,O=Cc1[c]cc2ccc(S)nc2c1 + [H],481.3
acetoxy,CC(=O)Oc1ccc2ccc(C=O)cc2n1,CC(=O)Oc1ccc2c[c]c(C=O)cc2n1 + [H],481.3
H,O=Cc1ccc2cccnc2c1,O=Cc1[c]cc2cccnc2c1 + [H],481.5
bromo,O=Cc1ccc2ccc(Br)nc2c1,O=Cc1[c]cc2ccc(Br)nc2c1 + [H],481.9
fluoro,O=Cc1ccc2ccc(F)nc2c1,O=Cc1[c]cc2ccc(F)nc2c1 + [H],482.0
nitro,O=Cc1ccc2ccc([N+](=O)[O-])nc2c1,O=Cc1[c]cc2ccc([N+](=O)[O-])nc2c1 + [H],482.6

**Proton affinity**

substituent,molecule,product,proton affinity (kJ/mol)
chloro,O=C(O)c1nc(Cl)co1,O=C(O)c1[nH+]c(Cl)co1,843.2
formyl,O=Cc1coc(C(=O)O)n1,O=Cc1coc(C(=O)O)[nH+]1,847.6
bromo,O=C(O)c1nc(Br)co1,O=C(O)c1[nH+]c(Br)co1,849.2
mercapto,O=C(O)c1nc(S)co1,O=C(O)c1[nH+]c(S)co1,859.4
vinyl,C=Cc1coc(C(=O)O)n1,C=Cc1coc(C(=O)O)[nH+]1,875.6
amino,Nc1coc(C(=O)O)n1,Nc1coc(C(=O)O)[nH+]1,877.0
methoxy,COc1coc(C(=O)O)n1,COc1coc(C(=O)O)[nH+]1,877.1
methyl,Cc1coc(C(=O)O)n1,Cc1coc(C(=O)O)[nH+]1,881.5
ethyl,CCc1coc(C(=O)O)n1,CCc1coc(C(=O)O)[nH+]1,887.2
cyclopropyl,O=C(O)c1nc(C2CC2)co1,O=C(O)c1[nH+]c(C2CC2)co1,889.5
isopropyl,CC(C)c1coc(C(=O)O)n1,CC(C)c1coc(C(=O)O)[nH+]1,890.0
aminomethyl,NCc1coc(C(=O)O)n1,NCc1coc(C(=O)O)[nH+]1,901.7